## Bond dissociation enthalpies (calculated, gas phase, 298.15 K, ±0.5 kcal/mol)

### S=C=NCBr

| bond | radicals formed | bond dissociation enthalpy (kcal/mol) |
| --- | --- | --- |
| C-H | S=C=N[CH]Br + [H] | 89.0 |
| C-N | [N]=C=S + [CH2]Br | 70.4 |
| C-Br | [CH2]N=C=S + [Br] | 58.2 |

### S=C=NCC1CC1

| bond | radicals formed | bond dissociation enthalpy (kcal/mol) |
| --- | --- | --- |
| C-H | S=C=NCC1[CH]C1 + [H] | 109.3 |
| C-H | S=C=NC[C]1CC1 + [H] | 107.8 |
| C-C | [CH2]N=C=S + [CH]1CC1 | 90.3 |
| C-H | S=C=N[CH]C1CC1 + [H] | 88.5 |
| C-N | [N]=C=S + [CH2]C1CC1 | 72.0 |

### S=C=NCC1CCC1

| bond | radicals formed | bond dissociation enthalpy (kcal/mol) |
| --- | --- | --- |
| C-H | S=C=NCC1[CH]CC1 + [H] | 100.7 |
| C-H | S=C=NC[C]1CCC1 + [H] | 100.4 |
| C-H | S=C=NCC1C[CH]C1 + [H] | 100.3 |
| C-H | S=C=N[CH]C1CCC1 + [H] | 87.8 |
| C-C | [CH2]N=C=S + [CH]1CCC1 | 82.2 |
| C-N | [N]=C=S + [CH2]C1CCC1 | 73.9 |

### S=C=NCc1ccccc1

| bond | radicals formed | bond dissociation enthalpy (kcal/mol) |
| --- | --- | --- |
| C-H | S=C=NCc1cc[c]cc1 + [H] | 113.0 |
| C-H | S=C=NCc1[c]cccc1 + [H] | 112.9 |
| C-H | S=C=NCc1c[c]ccc1 + [H] | 112.9 |
| C-C | [CH2]N=C=S + [c]1ccccc1 | 92.8 |
| C-H | S=C=N[CH]c1ccccc1 + [H] | 79.1 |
| C-N | [N]=C=S + [CH2]c1ccccc1 | 61.0 |

### S=C=NCc1cccs1

| bond | radicals formed | bond dissociation enthalpy (kcal/mol) |
| --- | --- | --- |
| C-H | S=C=NCc1cc[c]s1 + [H] | 117.9 |
| C-H | S=C=NCc1c[c]cs1 + [H] | 115.8 |
| C-H | S=C=NCc1[c]ccs1 + [H] | 115.8 |
| C-C | [CH2]N=C=S + [c]1cccs1 | 97.1 |
| C-H | S=C=N[CH]c1cccs1 + [H] | 77.5 |
| C-N | [N]=C=S + [CH2]c1cccs1 | 57.5 |

### S=C=NCc1ccncc1

| bond | radicals formed | bond dissociation enthalpy (kcal/mol) |
| --- | --- | --- |
| C-H | S=C=NCc1[c]cncc1 + [H] | 113.2 |
| C-H | S=C=NCc1c[c]ncc1 + [H] | 107.7 |
| C-C | [CH2]N=C=S + [c]1ccncc1 | 91.7 |
| C-H | S=C=N[CH]c1ccncc1 + [H] | 79.4 |
| C-N | [N]=C=S + [CH2]c1ccncc1 | 60.9 |